# Deprotonation enthalpies, calculated (isolated molecules, 298.15 K, machine-learned potential, ±0.5 kcal/mol)

## CC(=O)Nc1ccc(F)o1

ion formed	atom	deprotonation enthalpy (kcal/mol)
CC(=O)[N-]c1ccc(F)o1	N	340.2
[CH2-]C(=O)Nc1ccc(F)o1	C	365.1

## CC(=O)c1cccc(C(C)(C)C)n1

ion formed	atom	deprotonation enthalpy (kcal/mol)
[CH2-]C(=O)c1cccc(C(C)(C)C)n1	C	362.4

## CP(C)C1OC1c1ccc(N)cc1

ion formed	atom	deprotonation enthalpy (kcal/mol)
CP(C)C1OC1c1ccc([NH-])cc1	N	360.7

## CON=CC1(C#Cc2cn[nH]n2)CCC(F)NC1

ion formed	atom	deprotonation enthalpy (kcal/mol)
CON=CC1(C#Cc2cn[n-]n2)CCC(F)NC1	N	332.9

## O=S(=O)(CC1CC1)NCO

ion formed	atom	deprotonation enthalpy (kcal/mol)
O=S(=O)(CC1CC1)[N-]CO	N	341.8
O=S(=O)(CC1CC1)NC[O-]	O	353.4
O=S(=O)([CH-]C1CC1)NCO	C	360.5

## CC(C)CC#CC[N+](=O)[O-]

ion formed	atom	deprotonation enthalpy (kcal/mol)
CC(C)CC#C[CH-][N+](=O)[O-]	C	341.1

## CC(C)CC(O)CN(C)C

ion formed	atom	deprotonation enthalpy (kcal/mol)
CC(C)CC([O-])CN(C)C	O	372.1